Calculated positions (Å), molecules relaxed and distorted. Atoms in the order of the SMILES, hydrogens last

C=C[C@H](N)OC/C=C\C=O

6.275 eV higher:
atom  x (Å)   y (Å)   z (Å)
C1    1.307   -1.587  -2.392
C2    1.592   -0.818  -1.038
C3    1.160   0.324   -0.834
N4    2.240   1.327   -0.379
O5    0.014   0.328   0.002
C6    -1.225  -0.123  -0.441
C7    -2.179  -0.312  0.720
C8    -2.284  0.189   2.057
C9    -1.068  0.646   2.808
O10   -1.252  0.940   3.949
H11   0.903   -1.036  -3.106
H12   1.813   -2.570  -2.497
H13   2.086   -1.464  -0.408
H14   0.684   0.938   -1.661
H15   2.666   0.847   0.230
H16   1.918   2.084   -0.120
H17   -1.405  0.570   -1.207
H18   -0.938  -1.058  -0.898
H19   -3.117  -0.524  0.336
H20   -3.121  -0.064  2.426
H21   -0.155  0.763   2.287

Relaxed:
atom  x (Å)   y (Å)   z (Å)
C1    1.412   -1.540  -2.336
C2    1.614   -0.933  -1.171
C3    1.142   0.454   -0.861
N4    2.226   1.252   -0.387
O5    0.105   0.408   0.135
C6    -1.120  -0.067  -0.367
C7    -2.197  -0.112  0.661
C8    -2.186  0.184   1.968
C9    -1.056  0.660   2.786
O10   -1.194  0.873   3.974
H11   0.903   -1.036  -3.147
H12   1.761   -2.546  -2.517
H13   2.125   -1.443  -0.360
H14   0.726   0.918   -1.762
H15   2.643   0.830   0.431
H16   1.899   2.173   -0.128
H17   -1.460  0.573   -1.194
H18   -1.004  -1.075  -0.785
H19   -3.140  -0.453  0.246
H20   -3.104  0.065   2.531
H21   -0.095  0.815   2.288

C=CCOC(=O)Cc1ccc(C(F)(F)F)cc1

0.712 eV higher:
atom  x (Å)   y (Å)   z (Å)
C1    1.265   0.054   2.206
C2    2.270   -0.806  2.346
C3    2.881   -1.613  1.246
O4    2.256   -1.368  -0.019
C5    1.193   -2.141  -0.307
O6    0.802   -3.047  0.379
C7    0.535   -1.677  -1.586
C8    -0.345  -0.490  -1.283
C9    -1.593  -0.682  -0.687
C10   -2.387  0.404   -0.351
C11   -1.934  1.695   -0.608
C12   -2.819  2.860   -0.279
F13   -3.664  3.005   -1.089
F14   -2.139  4.009   -0.214
F15   -3.438  2.695   0.897
C16   -0.694  1.899   -1.200
C17   0.095   0.806   -1.533
H18   0.800   0.236   1.248
H19   0.882   0.595   3.058
H20   2.717   -0.965  3.321
H21   2.821   -2.676  1.475
H22   3.925   -1.338  1.104
H23   1.301   -1.402  -2.308
H24   -0.053  -2.505  -1.972
H25   -1.934  -1.686  -0.475
H26   -3.351  0.253   0.113
H27   -0.345  2.903   -1.391
H28   1.068   0.961   -1.981

Relaxed:
atom  x (Å)   y (Å)   z (Å)
C1    1.265   0.054   2.206
C2    2.270   -0.806  2.346
C3    2.881   -1.613  1.246
O4    2.256   -1.368  -0.019
C5    1.193   -2.141  -0.307
O6    0.802   -3.047  0.379
C7    0.535   -1.677  -1.586
C8    -0.345  -0.490  -1.283
C9    -1.593  -0.682  -0.687
C10   -2.387  0.404   -0.351
C11   -1.934  1.695   -0.608
C12   -2.819  2.860   -0.279
F13   -3.779  3.025   -1.200
F14   -2.139  4.009   -0.214
F15   -3.438  2.695   0.897
C16   -0.694  1.899   -1.200
C17   0.095   0.806   -1.533
H18   0.800   0.236   1.248
H19   0.882   0.595   3.058
H20   2.717   -0.965  3.321
H21   2.821   -2.676  1.475
H22   3.925   -1.338  1.104
H23   1.301   -1.402  -2.308
H24   -0.053  -2.505  -1.972
H25   -1.934  -1.686  -0.475
H26   -3.351  0.253   0.113
H27   -0.345  2.903   -1.391
H28   1.068   0.961   -1.981